Conformers of CS(=O)(=O)c1cccc(NC(=O)CC(=O)O)c1 (calculated, isolated molecules, atoms numbered as in the SMILES, hydrogens last, ±0.004 eV)

| conformer | shape | energy above the lowest (eV) |
| --- | --- | --- |
| 1 | C1-S2-C5-C6 89°; C8-C9-N10-C11 -4°; C9-N10-C11-O12 2°; N10-C11-C13-C14 25°; C11-C13-C14-O15 -30°; hydrogen bond N10-H···O15 1.91 Å | 0.000 |
| 2 | C1-S2-C5-C6 89°; C8-C9-N10-C11 -2°; C9-N10-C11-O12 0°; N10-C11-C13-C14 11°; C11-C13-C14-O15 -10°; hydrogen bond N10-H···O15 1.88 Å | 0.001 |
| 3 | C1-S2-C5-C6 104°; C8-C9-N10-C11 -161°; C9-N10-C11-O12 -2°; N10-C11-C13-C14 -19°; C11-C13-C14-O15 19°; hydrogen bond N10-H···O15 1.89 Å | 0.013 |
| 4 | C1-S2-C5-C6 -82°; C8-C9-N10-C11 -8°; C9-N10-C11-O12 3°; N10-C11-C13-C14 -144°; C11-C13-C14-O15 151°; hydrogen bond O16-H···O12 1.75 Å | 0.095 |
| 5 | C1-S2-C5-C6 -83°; C8-C9-N10-C11 5°; C9-N10-C11-O12 0°; N10-C11-C13-C14 49°; C11-C13-C14-O15 108° | 0.111 |